Calculated conformers of CC(=O)[C@](O)(C#N)CCCO (gas phase, atoms numbered as in the SMILES, hydrogens last, machine-learned potential, ±0.1 kcal/mol)

{"conformer": "1", "shape": "C1-C2-C4-O5 -179°; C2-C4-O5-H15 -6°; C2-C4-C8-C9 -166°; C4-C8-C9-C10 -62°; C8-C9-C10-O11 -55°; hydrogen bond O5-H···O3 1.94 Å", "delta_e_kcal_per_mol": 0.00}
{"conformer": "2", "shape": "C1-C2-C4-O5 178°; C2-C4-O5-H15 -7°; C2-C4-C8-C9 -51°; C4-C8-C9-C10 -58°; C8-C9-C10-O11 -48°; hydrogen bond O5-H···O3 1.95 Å; hydrogen bond O11-H···O5 2.13 Å", "delta_e_kcal_per_mol": 0.00}
{"conformer": "3", "shape": "C1-C2-C4-O5 -178°; C2-C4-O5-H15 -6°; C2-C4-C8-C9 -176°; C4-C8-C9-C10 -178°; C8-C9-C10-O11 -59°; hydrogen bond O5-H···O3 1.94 Å", "delta_e_kcal_per_mol": 0.31}
{"conformer": "4", "shape": "C1-C2-C4-O5 174°; C2-C4-O5-H15 -5°; C2-C4-C8-C9 -79°; C4-C8-C9-C10 56°; C8-C9-C10-O11 49°; hydrogen bond O5-H···O3 1.94 Å", "delta_e_kcal_per_mol": 0.37}
{"conformer": "5", "shape": "C1-C2-C4-O5 -178°; C2-C4-O5-H15 -7°; C2-C4-C8-C9 -62°; C4-C8-C9-C10 170°; C8-C9-C10-O11 -64°; hydrogen bond O5-H···O3 1.96 Å", "delta_e_kcal_per_mol": 0.52}